Conformers (computed, gas phase, atoms numbered as in the SMILES, hydrogens last, ±0.1 kcal/mol)

CC(=O)[C@@H]1C[C@@H](NCc2ccncn2)[C@@H]2C[C@@H](B(O)O)CO[C@H]21

conformer: shape | relative energy (kcal/mol)
1: C1-C2-C4-C5 87°; C5-C6-N7-C8 57°; C6-N7-C8-C9 90°; N7-C8-C9-C10 38°; C16-C17-B18-O19 95°; C6 on C15 equatorial; B18 on C17 axial; C4 on C23 equatorial; hydrogen bond O19-H···O22 2.07 Å | 0.00
2: C1-C2-C4-C5 -158°; C5-C6-N7-C8 -62°; C6-N7-C8-C9 -173°; N7-C8-C9-C10 21°; C16-C17-B18-O19 -81°; C6 on C15 equatorial; B18 on C17 axial; C4 on C23 equatorial; hydrogen bond O20-H···O22 2.01 Å | 0.23
3: C1-C2-C4-C5 -159°; C5-C6-N7-C8 -74°; C6-N7-C8-C9 89°; N7-C8-C9-C10 36°; C16-C17-B18-O19 -80°; C6 on C15 equatorial; B18 on C17 axial; C4 on C23 equatorial; hydrogen bond O20-H···O22 2.02 Å | 0.64
4: C1-C2-C4-C5 -93°; C5-C6-N7-C8 65°; C6-N7-C8-C9 -165°; N7-C8-C9-C10 -139°; C16-C17-B18-O19 -82°; C6 on C15 equatorial; B18 on C17 axial; C4 on C23 equatorial; hydrogen bond O20-H···O22 1.98 Å | 1.93
5: C1-C2-C4-C5 -160°; C5-C6-N7-C8 -71°; C6-N7-C8-C9 -168°; N7-C8-C9-C10 -134°; C16-C17-B18-O19 165°; C6 on C15 equatorial; B18 on C17 axial; C4 on C23 equatorial | 4.59

N#CCC(=O)/C=C/CCO

1: C2-C3-C4-O5 119°; C3-C4-C6-C7 -6°; C6-C7-C8-C9 -127°; C7-C8-C9-O10 -64°; C8-C9-O10-H19 165° | 0.00
2: C2-C3-C4-O5 117°; C3-C4-C6-C7 -4°; C6-C7-C8-C9 117°; C7-C8-C9-O10 59°; C8-C9-O10-H19 179° | 0.39
3: C2-C3-C4-O5 142°; C3-C4-C6-C7 176°; C6-C7-C8-C9 -110°; C7-C8-C9-O10 66°; C8-C9-O10-H19 -61° | 0.49
4: C2-C3-C4-O5 141°; C3-C4-C6-C7 179°; C6-C7-C8-C9 120°; C7-C8-C9-O10 63°; C8-C9-O10-H19 -176° | 0.76
5: C2-C3-C4-O5 -1°; C3-C4-C6-C7 2°; C6-C7-C8-C9 -121°; C7-C8-C9-O10 -61°; C8-C9-O10-H19 -180° | 0.96

N#CCC(=O)/C=C\CCO

1: C2-C3-C4-O5 144°; C3-C4-C6-C7 158°; C6-C7-C8-C9 97°; C7-C8-C9-O10 -58°; C8-C9-O10-H19 -36°; hydrogen bond O10-H···O5 2.02 Å | 0.00
2: C2-C3-C4-O5 141°; C3-C4-C6-C7 -154°; C6-C7-C8-C9 -97°; C7-C8-C9-O10 59°; C8-C9-O10-H19 35°; hydrogen bond O10-H···O5 2.02 Å | 0.26
3: C2-C3-C4-O5 140°; C3-C4-C6-C7 168°; C6-C7-C8-C9 91°; C7-C8-C9-O10 60°; C8-C9-O10-H19 -177° | 1.59
4: C2-C3-C4-O5 137°; C3-C4-C6-C7 169°; C6-C7-C8-C9 87°; C7-C8-C9-O10 179°; C8-C9-O10-H19 69° | 1.71

c1nc(O[C@@H]2OC[C@H]3CCCN[C@@H]3S2)n[nH]1

1: N2-C3-O4-C5 -13°; C3-O4-C5-O6 -78°; O4 on C5 equatorial; C9 on C8 equatorial; N12 on C13 equatorial; C7 on C8 equatorial; S14 on C13 equatorial | 0.00
2: N2-C3-O4-C5 -173°; C3-O4-C5-O6 -164° | 0.15
3: N2-C3-O4-C5 175°; C3-O4-C5-O6 -80°; O4 on C5 equatorial; C9 on C8 equatorial; N12 on C13 equatorial; C7 on C8 equatorial; S14 on C13 equatorial | 0.58
4: N2-C3-O4-C5 171°; C3-O4-C5-O6 -75° | 1.17
5: N2-C3-O4-C5 14°; C3-O4-C5-O6 -150°; O4 on C5 equatorial; C9 on C8 equatorial; N12 on C13 equatorial; C7 on C8 equatorial; S14 on C13 equatorial | 1.17

O=S(=O)(Nc1cnc2ccccc2n1)c1cc[nH]c1

1: O1-S2-N4-C5 167°; S2-N4-C5-C6 45°; O1-S2-C15-C16 -35° | 0.00
2: O1-S2-N4-C5 63°; S2-N4-C5-C6 -42°; O1-S2-C15-C16 173° | 0.02
3: O1-S2-N4-C5 -169°; S2-N4-C5-C6 -49°; O1-S2-C15-C16 -167° | 0.40
4: O1-S2-N4-C5 -58°; S2-N4-C5-C6 51°; O1-S2-C15-C16 35° | 0.41

CSc1nc(CN)cs1

1: C1-S2-C3-N4 0°; N4-C5-C6-N7 -59°; C5-C6-N7-H15 -59° | 0.00
2: C1-S2-C3-N4 -1°; N4-C5-C6-N7 -168°; C5-C6-N7-H15 70° | 0.41
3: C1-S2-C3-N4 1°; N4-C5-C6-N7 59°; C5-C6-N7-H15 -172° | 1.02